# Conformers (calculated, isolated molecules, atoms numbered as in the SMILES, hydrogens last, from a machine-learned potential, ±0.4 kJ/mol)

## OC[C@H]1C[N@]1Br

conformer: shape | relative energy (kJ/mol)
1: H7-O1-C2-C3 -52°; O1-C2-C3-C4 -31° | 0.0
2: H7-O1-C2-C3 -63°; O1-C2-C3-C4 89° | 9.2
3: H7-O1-C2-C3 176°; O1-C2-C3-C4 86° | 10.5
4: H7-O1-C2-C3 174°; O1-C2-C3-C4 -159° | 11.0

## C[S@](=O)CC(=N)OCCF

1: C1-S2-C4-C5 53°; S2-C4-C5-N6 56°; C4-C5-O7-C8 -179°; C5-O7-C8-C9 180°; O7-C8-C9-F10 -69° | 0.0
2: C1-S2-C4-C5 -69°; S2-C4-C5-N6 -78°; C4-C5-O7-C8 -176°; C5-O7-C8-C9 78°; O7-C8-C9-F10 62° | 1.6
3: C1-S2-C4-C5 177°; S2-C4-C5-N6 -45°; C4-C5-O7-C8 178°; C5-O7-C8-C9 82°; O7-C8-C9-F10 67°; hydrogen bond N6-H···O3 2.22 Å | 2.3
4: C1-S2-C4-C5 177°; S2-C4-C5-N6 -44°; C4-C5-O7-C8 178°; C5-O7-C8-C9 -80°; O7-C8-C9-F10 -66°; hydrogen bond N6-H···O3 2.20 Å | 2.6
5: C1-S2-C4-C5 177°; S2-C4-C5-N6 -47°; C4-C5-O7-C8 177°; C5-O7-C8-C9 -179°; O7-C8-C9-F10 68°; hydrogen bond N6-H···O3 2.24 Å | 3.2

## C=Cc1ccc(C(C)=O)nc1

1: C1-C2-C3-C4 1°; C5-C6-C7-C8 -178° | 0.0
2: C1-C2-C3-C4 -4°; C5-C6-C7-C8 -2° | 24.4

## C1C[C@H]2C[C@H]3OCN[C@@H]3[C@@H]2CN1

1: C4 on C3 equatorial; C9 on C10 equatorial | 0.0
2: C4 on C3 equatorial; C9 on C10 equatorial | 5.2
3: differs in other angles | 17.0